# Calculated vibrations (isolated molecules, harmonic)

## COC[C@H](F)CCF, C5H10F2O

Vibrational wavenumbers, cm⁻¹: 50, 87, 102, 127, 176, 234, 235, 330, 371, 437, 516, 686, 800, 877, 927, 976, 1019, 1075, 1092, 1142, 1150, 1184, 1191, 1237, 1255, 1273, 1292, 1350, 1392, 1422, 1432, 1441, 1466, 1482, 1501, 1505, 1521, 1525, 2981, 2997, 3030, 3054, 3062, 3072, 3074, 3119, 3131, 3146
Zero-point energy: 398 kJ/mol
Entropy at 298.15 K (vibrations below 60 cm^-1 counted as 60): 398.9 J/(mol K)
Rotational constants (GHz): 4.406, 0.916, 0.858

## CCc1nc(C(C)(C)C)cs1, C9H15NS

Vibrational wavenumbers, cm⁻¹: 18, 50, 101, 146, 178, 226, 233, 278, 300, 302, 307, 326, 347, 351, 406, 466, 552, 564, 614, 693, 728, 759, 800, 819, 884, 948, 950, 959, 965, 983, 1048, 1053, 1075, 1092, 1134, 1190, 1248, 1248, 1271, 1302, 1347, 1374, 1394, 1399, 1411, 1424, 1483, 1488, 1496, 1496, 1503, 1506, 1507, 1510, 1516, 1537, 1562, 3028, 3029, 3033, 3045, 3053, 3096, 3102, 3104, 3106, 3110, 3124, 3125, 3128, 3136, 3262
Zero-point energy: 588 kJ/mol
Entropy at 298.15 K (vibrations below 60 cm^-1 counted as 60): 453.9 J/(mol K)
Rotational constants (GHz): 1.603, 0.633, 0.519

## CO[C@H](O[C@@H]1C[C@H](C(=O)OC(C)=O)SCN1)[C@H]1CCC[C@H]1C, C15H25NO5S

Vibrational wavenumbers, cm⁻¹: 34, 46, 53, 60, 61, 76, 87, 108, 112, 127, 135, 148, 182, 190, 195, 208, 228, 248, 255, 265, 272, 297, 317, 337, 369, 389, 404, 418, 437, 481, 530, 537, 589, 599, 618, 643, 650, 669, 686, 732, 749, 777, 796, 808, 844, 858, 861, 898, 911, 913, 924, 945, 957, 979, 998, 1009, 1013, 1027, 1038, 1047, 1053, 1064, 1070, 1077, 1090, 1122, 1140, 1160, 1167, 1175, 1179, 1196, 1206, 1217, 1227, 1233, 1253, 1259, 1264, 1295, 1306, 1310, 1323, 1326, 1333, 1346, 1362, 1382, 1384, 1389, 1408, 1410, 1413, 1418, 1421, 1465, 1471, 1477, 1485, 1490, 1492, 1497, 1498, 1506, 1507, 1513, 1521, 1530, 1824, 1843, 3002, 3028, 3030, 3033, 3038, 3051, 3055, 3058, 3064, 3073, 3075, 3082, 3091, 3092, 3105, 3105, 3107, 3110, 3122, 3130, 3139, 3146, 3155, 3177, 3527
Zero-point energy: 1052 kJ/mol
Entropy at 298.15 K (vibrations below 60 cm^-1 counted as 60): 660.3 J/(mol K)
Rotational constants (GHz): 0.317, 0.249, 0.205

## C(=C\[C@H]1CCCCN1)/c1ccncc1, C12H16N2

Vibrational wavenumbers, cm⁻¹: 29, 52, 70, 109, 178, 189, 240, 270, 283, 350, 386, 439, 450, 473, 494, 540, 564, 676, 678, 746, 776, 807, 822, 853, 865, 874, 883, 905, 939, 952, 978, 981, 1003, 1004, 1009, 1056, 1078, 1090, 1104, 1109, 1140, 1155, 1178, 1217, 1240, 1247, 1267, 1288, 1293, 1309, 1330, 1340, 1363, 1368, 1370, 1382, 1386, 1395, 1444, 1475, 1489, 1490, 1498, 1506, 1531, 1599, 1645, 1704, 2981, 3015, 3018, 3022, 3028, 3068, 3076, 3082, 3091, 3145, 3169, 3170, 3171, 3191, 3197, 3478
Zero-point energy: 687 kJ/mol
Entropy at 298.15 K (vibrations below 60 cm^-1 counted as 60): 459.6 J/(mol K)
Rotational constants (GHz): 2.384, 0.257, 0.237

## F[C@H]1CSc2nocc21, C5H4FNOS

Vibrational wavenumbers, cm⁻¹: 106, 149, 231, 334, 396, 459, 534, 580, 588, 675, 709, 829, 844, 856, 872, 937, 994, 1038, 1117, 1136, 1200, 1242, 1286, 1326, 1367, 1405, 1467, 1500, 1664, 3081, 3103, 3152, 3275
Zero-point energy: 230 kJ/mol
Entropy at 298.15 K (vibrations below 60 cm^-1 counted as 60): 352.4 J/(mol K)
Rotational constants (GHz): 2.218, 1.450, 0.964